**Calculated vibrations (gas phase, harmonic)**

**CN(C[C@H](O)NO)C[P@]([C@@H](N)CN)n1nnc(C(F)(F)F)n1, C8H18F3N8O2P**

Vibrational wavenumbers, cm⁻¹: 12, 16, 21, 26, 38, 50, 60, 70, 77, 120, 140, 144, 148, 178, 185, 215, 241, 242, 256, 262, 283, 289, 321, 336, 360, 382, 388, 394, 399, 419, 422, 453, 461, 479, 489, 526, 564, 573, 599, 683, 716, 730, 767, 782, 790, 839, 853, 863, 890, 901, 915, 946, 990, 994, 1029, 1060, 1069, 1077, 1084, 1115, 1122, 1142, 1146, 1151, 1162, 1168, 1200, 1211, 1227, 1231, 1245, 1258, 1280, 1292, 1294, 1305, 1325, 1333, 1347, 1366, 1369, 1382, 1382, 1420, 1434, 1451, 1452, 1476, 1500, 1510, 1511, 1514, 1528, 1569, 1639, 1661, 2928, 2976, 2981, 2983, 3010, 3011, 3088, 3093, 3104, 3116, 3136, 3491, 3491, 3509, 3587, 3598, 3725, 3832
Zero-point energy: 195.8 kcal/mol
Entropy at 298.15 K (vibrations below 60 cm^-1 counted as 60): 688.7 J/(mol K)
Rotational constants (GHz): 0.433, 0.118, 0.108

**OCC[C@@]12CCC[C@@H]1CCC2, C10H18O**

Vibrational wavenumbers, cm⁻¹: 71, 99, 132, 147, 195, 260, 275, 289, 340, 356, 410, 425, 534, 564, 584, 664, 748, 787, 828, 848, 892, 898, 930, 935, 942, 966, 1006, 1009, 1018, 1038, 1052, 1071, 1083, 1092, 1116, 1148, 1170, 1190, 1212, 1244, 1250, 1268, 1284, 1297, 1314, 1320, 1331, 1338, 1342, 1345, 1355, 1370, 1372, 1394, 1432, 1484, 1490, 1492, 1493, 1500, 1509, 1516, 1525, 2997, 3018, 3024, 3025, 3029, 3034, 3039, 3040, 3053, 3060, 3083, 3090, 3091, 3094, 3100, 3104, 3110, 3842
Zero-point energy: 167.9 kcal/mol
Entropy at 298.15 K (vibrations below 60 cm^-1 counted as 60): 420.3 J/(mol K)
Rotational constants (GHz): 1.671, 0.789, 0.652

**CC(=O)OB(O)[C@H]1CCCC[C@]1(Cl)/C=N\c1ccccc1, C15H19BClNO3**

Vibrational wavenumbers, cm⁻¹: 9, 28, 47, 62, 70, 87, 91, 106, 113, 126, 146, 177, 192, 234, 246, 256, 296, 329, 354, 379, 396, 415, 428, 459, 486, 494, 507, 550, 559, 583, 596, 619, 631, 703, 710, 727, 774, 788, 803, 813, 821, 857, 864, 885, 895, 913, 924, 928, 980, 985, 986, 1000, 1015, 1030, 1047, 1064, 1074, 1076, 1086, 1096, 1108, 1119, 1150, 1170, 1172, 1189, 1213, 1220, 1253, 1284, 1284, 1309, 1311, 1328, 1344, 1354, 1369, 1382, 1388, 1394, 1413, 1424, 1439, 1476, 1478, 1482, 1485, 1488, 1494, 1505, 1522, 1624, 1644, 1723, 1781, 3017, 3025, 3041, 3042, 3045, 3066, 3077, 3085, 3089, 3099, 3122, 3141, 3179, 3185, 3186, 3195, 3202, 3209, 3657
Zero-point energy: 204.3 kcal/mol
Entropy at 298.15 K (vibrations below 60 cm^-1 counted as 60): 614.2 J/(mol K)
Rotational constants (GHz): 0.397, 0.214, 0.180

**COc1nc[nH]c1NO, C4H7N3O2**

Vibrational wavenumbers, cm⁻¹: 56, 75, 147, 179, 194, 294, 305, 349, 444, 514, 565, 634, 691, 732, 777, 808, 836, 947, 1010, 1064, 1123, 1187, 1191, 1215, 1282, 1334, 1358, 1402, 1453, 1482, 1495, 1506, 1513, 1542, 1659, 3051, 3127, 3167, 3270, 3523, 3677, 3826
Zero-point energy: 78.6 kcal/mol
Entropy at 298.15 K (vibrations below 60 cm^-1 counted as 60): 390.7 J/(mol K)
Rotational constants (GHz): 2.400, 1.438, 0.955

**C#CCC/C(=N/CN(C)C)OC, C9H16N2O**

Vibrational wavenumbers, cm⁻¹: 26, 51, 54, 68, 92, 118, 130, 203, 203, 231, 238, 256, 271, 314, 339, 406, 436, 469, 492, 574, 585, 641, 642, 652, 791, 847, 874, 963, 1009, 1038, 1039, 1073, 1077, 1087, 1119, 1137, 1175, 1178, 1193, 1194, 1213, 1245, 1312, 1323, 1327, 1363, 1386, 1414, 1437, 1461, 1473, 1480, 1483, 1486, 1487, 1500, 1512, 1514, 1514, 1526, 1742, 2175, 2976, 2980, 3026, 3041, 3048, 3073, 3074, 3074, 3076, 3082, 3114, 3117, 3118, 3121, 3159, 3464
Zero-point energy: 151.8 kcal/mol
Entropy at 298.15 K (vibrations below 60 cm^-1 counted as 60): 506.6 J/(mol K)
Rotational constants (GHz): 1.109, 0.498, 0.372

**C#CCC/C(=N\CN(C)C)OC, C9H16N2O**

Vibrational wavenumbers, cm⁻¹: 18, 37, 64, 84, 115, 140, 154, 192, 228, 241, 259, 268, 288, 308, 338, 408, 439, 464, 516, 552, 602, 644, 655, 688, 820, 844, 868, 950, 988, 1022, 1038, 1070, 1073, 1090, 1093, 1119, 1185, 1192, 1198, 1213, 1226, 1246, 1305, 1330, 1360, 1372, 1379, 1402, 1437, 1462, 1476, 1484, 1486, 1486, 1489, 1496, 1500, 1510, 1512, 1526, 1741, 2176, 2978, 2983, 3015, 3053, 3059, 3070, 3073, 3073, 3074, 3105, 3115, 3117, 3130, 3135, 3165, 3461
Zero-point energy: 152.2 kcal/mol
Entropy at 298.15 K (vibrations below 60 cm^-1 counted as 60): 495.0 J/(mol K)
Rotational constants (GHz): 1.115, 0.639, 0.502